Geometry, computed (gas phase, Å, at the energy minimum)

27
C7H15N2O2P
H 1.92 3.73 1.11
H 3.62 1.51 0.21
H -2.16 -0.79 2.08
H -0.63 -0.61 2.63
C 0.19 1.50 -1.43
H 2.99 0.39 -1.00
H -1.50 -2.69 -1.78
H -0.85 0.97 0.38
C -1.96 -2.27 0.26
O -3.04 -2.14 0.79
H -0.02 -2.15 1.10
C -0.77 -1.44 0.77
C -0.13 -0.70 -0.42
H -0.56 2.22 -1.75
H -2.61 -3.85 -0.99
H 0.33 3.96 0.38
O 0.53 -1.30 -1.26
H 2.17 0.55 0.56
N -0.37 0.62 -0.43
P 1.71 2.45 -0.94
H 0.46 0.88 -2.29
C -1.72 -3.24 -0.86
N -1.21 -0.54 1.82
C 2.71 1.09 -0.22
H 0.68 2.48 1.31
H -0.85 -3.86 -0.66
C 1.09 3.22 0.61

Structure: CC(=O)[C@H](N)C(=O)NCP(C)C